Conformers of C[S@](=O)C[C@@H](F)c1ccc(C(F)(F)F)cc1 (calculated, isolated molecules, atoms numbered as in the SMILES, hydrogens last, machine-learned potential, ±0.1 kcal/mol)

conformer: shape | energy above the lowest (kcal/mol)
1: C1-S2-C4-C5 173°; S2-C4-C5-F6 70°; C4-C5-C7-C8 -93°; C9-C10-C11-F12 -150° | 0.00
2: C1-S2-C4-C5 174°; S2-C4-C5-F6 68°; C4-C5-C7-C8 -90°; C9-C10-C11-F12 -112° | 0.03
3: C1-S2-C4-C5 90°; S2-C4-C5-F6 166°; C4-C5-C7-C8 -75°; C9-C10-C11-F12 -33° | 0.72
4: C1-S2-C4-C5 -84°; S2-C4-C5-F6 69°; C4-C5-C7-C8 -99°; C9-C10-C11-F12 32° | 1.30